# Calculated conformers (gas phase, atoms numbered as in the SMILES, hydrogens last, ±0.1 kcal/mol)

## C=C[C@]1(Oc2ccc3conc3c2)C[C@@H](O)SC[C@@H]1C(N)=O

| conformer | shape | ΔE (kcal/mol) |
| --- | --- | --- |
| 1 | C1-C2-C3-O4 107°; C2-C3-O4-C5 -67°; C3-O4-C5-C6 -99°; C14-C15-O16-H33 -178°; C18-C19-C20-N21 163°; C2 on C3 axial; O4 on C3 equatorial; O16 on C15 equatorial; C20 on C19 equatorial | 0.00 |
| 2 | C1-C2-C3-O4 106°; C2-C3-O4-C5 -61°; C3-O4-C5-C6 -95°; C14-C15-O16-H33 -179°; C18-C19-C20-N21 164°; C2 on C3 axial; O4 on C3 equatorial; O16 on C15 equatorial; C20 on C19 equatorial | 0.02 |
| 3 | C1-C2-C3-O4 156°; C2-C3-O4-C5 -62°; C3-O4-C5-C6 -172°; C14-C15-O16-H33 171°; C18-C19-C20-N21 171° | 0.14 |
| 4 | C1-C2-C3-O4 -113°; C2-C3-O4-C5 -45°; C3-O4-C5-C6 89°; C14-C15-O16-H33 -179°; C18-C19-C20-N21 172°; C2 on C3 axial; O4 on C3 equatorial; O16 on C15 equatorial; C20 on C19 equatorial | 1.27 |
| 5 | C1-C2-C3-O4 16°; C2-C3-O4-C5 -163°; C3-O4-C5-C6 -86°; C14-C15-O16-H33 -179°; C18-C19-C20-N21 -173°; C2 on C3 axial; O4 on C3 equatorial; O16 on C15 equatorial; C20 on C19 equatorial | 2.10 |

## Nc1ccccc1C(=O)[C@H]1CCCNC1

| conformer | shape | ΔE (kcal/mol) |
| --- | --- | --- |
| 1 | H16-N1-C2-C3 168°; C6-C7-C8-O9 -173°; C7-C8-C10-C11 72°; C8 on C10 axial; hydrogen bond N1-H···O9 1.88 Å | 0.00 |
| 2 | H16-N1-C2-C3 12°; C6-C7-C8-O9 -179°; C7-C8-C10-C11 158°; C8 on C10 equatorial; hydrogen bond N1-H···O9 1.87 Å | 0.31 |
| 3 | H16-N1-C2-C3 171°; C6-C7-C8-O9 -177°; C7-C8-C10-C11 77°; C8 on C10 equatorial; hydrogen bond N1-H···O9 1.87 Å | 0.48 |
| 4 | H16-N1-C2-C3 7°; C6-C7-C8-O9 179°; C7-C8-C10-C11 161°; C8 on C10 axial; hydrogen bond N1-H···O9 1.87 Å | 1.28 |
| 5 | H16-N1-C2-C3 -14°; C6-C7-C8-O9 171°; C7-C8-C10-C11 -58°; C8 on C10 equatorial; hydrogen bond N1-H···O9 1.86 Å | 3.99 |

## O/C(=C/c1cccs1)Cc1cccs1

| conformer | shape | ΔE (kcal/mol) |
| --- | --- | --- |
| 1 | H15-O1-C2-C3 161°; C2-C3-C4-C5 -44°; O1-C2-C9-C10 45°; C2-C9-C10-C11 -102° | 0.00 |
| 2 | H15-O1-C2-C3 -6°; C2-C3-C4-C5 -41°; O1-C2-C9-C10 -78°; C2-C9-C10-C11 -130° | 0.00 |
| 3 | H15-O1-C2-C3 -1°; C2-C3-C4-C5 -36°; O1-C2-C9-C10 -84°; C2-C9-C10-C11 13° | 0.16 |
| 4 | H15-O1-C2-C3 -162°; C2-C3-C4-C5 -51°; O1-C2-C9-C10 -57°; C2-C9-C10-C11 108° | 0.24 |
| 5 | H15-O1-C2-C3 -2°; C2-C3-C4-C5 -40°; O1-C2-C9-C10 -79°; C2-C9-C10-C11 39° | 0.30 |

## O/C(=C\c1cccs1)Cc1cccs1

| conformer | shape | ΔE (kcal/mol) |
| --- | --- | --- |
| 1 | H15-O1-C2-C3 -5°; C2-C3-C4-C5 -41°; O1-C2-C9-C10 178°; C2-C9-C10-C11 90° | 0.00 |
| 2 | H15-O1-C2-C3 -164°; C2-C3-C4-C5 -3°; O1-C2-C9-C10 -51°; C2-C9-C10-C11 106° | 0.21 |
| 3 | H15-O1-C2-C3 5°; C2-C3-C4-C5 39°; O1-C2-C9-C10 -70°; C2-C9-C10-C11 82° | 0.75 |
| 4 | H15-O1-C2-C3 -12°; C2-C3-C4-C5 158°; O1-C2-C9-C10 -64°; C2-C9-C10-C11 122° | 0.75 |
| 5 | H15-O1-C2-C3 -164°; C2-C3-C4-C5 -5°; O1-C2-C9-C10 -55°; C2-C9-C10-C11 -58° | 1.02 |